## Bond lengths and angles, calculated (isolated molecules, atoms numbered as in the SMILES, hydrogens last)

### O=S(=O)(NCCO)[C@@H]1SC[C@H](F)[C@@H]1F

| bond | length (Å) |
| --- | --- |
| O1=S2 | 1.428 |
| S2=O3 | 1.428 |
| S2-N4 | 1.610 |
| N4-C5 | 1.469 |
| C5-C6 | 1.516 |
| C6-O7 | 1.412 |
| S2-C8 | 1.797 |
| C8-S9 | 1.823 |
| S9-C10 | 1.819 |
| C10-C11 | 1.516 |
| C11-F12 | 1.374 |
| C11-C13 | 1.517 |
| C13-F14 | 1.385 |
| C13-C8 | 1.521 |
| N4-H15 | 1.007 |
| C5-H16 | 1.088 |
| C5-H17 | 1.089 |
| C6-H18 | 1.089 |
| C6-H19 | 1.092 |
| O7-H20 | 0.962 |
| C8-H21 | 1.091 |
| C10-H22 | 1.086 |
| C10-H23 | 1.088 |
| C11-H24 | 1.092 |
| C13-H25 | 1.087 |

| angle | value (degrees) |
| --- | --- |
| O1-S2-O3 | 121.6 |
| O1-S2-N4 | 106.9 |
| O1-S2-C8 | 106.2 |
| O3-S2-N4 | 111.0 |
| O3-S2-C8 | 103.7 |
| N4-S2-C8 | 106.4 |
| S2-N4-C5 | 122.1 |
| N4-C5-C6 | 112.2 |
| C5-C6-O7 | 111.7 |
| S2-C8-S9 | 114.5 |
| S2-C8-C13 | 113.7 |
| S9-C8-C13 | 107.6 |
| C8-S9-C10 | 93.3 |
| S9-C10-C11 | 103.6 |

### O=S(=O)(NCCO)[C@@H]1SC[C@H](F)[C@H]1F

| bond | length (Å) |
| --- | --- |
| O1=S2 | 1.426 |
| S2=O3 | 1.429 |
| S2-N4 | 1.603 |
| N4-C5 | 1.456 |
| C5-C6 | 1.508 |
| C6-O7 | 1.422 |
| S2-C8 | 1.804 |
| C8-S9 | 1.815 |
| S9-C10 | 1.820 |
| C10-C11 | 1.510 |
| C11-F12 | 1.386 |
| C11-C13 | 1.518 |
| C13-F14 | 1.387 |
| C13-C8 | 1.525 |
| N4-H15 | 1.008 |
| C5-H16 | 1.087 |
| C5-H17 | 1.090 |
| C6-H18 | 1.093 |
| C6-H19 | 1.092 |
| O7-H20 | 0.958 |
| C8-H21 | 1.090 |
| C10-H22 | 1.088 |
| C10-H23 | 1.087 |
| C11-H24 | 1.089 |
| C13-H25 | 1.089 |

| angle | value (degrees) |
| --- | --- |
| O1-S2-O3 | 122.3 |
| O1-S2-N4 | 107.6 |
| O1-S2-C8 | 104.9 |
| O3-S2-N4 | 107.0 |
| O3-S2-C8 | 104.5 |
| N4-S2-C8 | 110.3 |
| S2-N4-C5 | 124.6 |
| N4-C5-C6 | 108.9 |
| C5-C6-O7 | 106.6 |
| S2-C8-S9 | 112.3 |
| S2-C8-C13 | 114.5 |
| S9-C8-C13 | 108.2 |
| C8-S9-C10 | 93.7 |
| S9-C10-C11 | 106.7 |

### CSc1cccc(C#N)c1CS[C@@H]1CCCC[C@H]1N(C)C

| bond | length (Å) |
| --- | --- |
| C1-S2 | 1.798 |
| S2-C3 | 1.761 |
| C3:C4 | 1.396 |
| C4:C5 | 1.390 |
| C5:C6 | 1.384 |
| C6:C7 | 1.396 |
| C7-C8 | 1.437 |
| C8#N9 | 1.159 |
| C7:C10 | 1.401 |
| C10-C11 | 1.496 |
| C11-S12 | 1.819 |
| S12-C13 | 1.817 |
| C13-C14 | 1.531 |
| C14-C15 | 1.524 |
| C15-C16 | 1.522 |
| C16-C17 | 1.523 |
| C17-C18 | 1.534 |
| C18-N19 | 1.462 |
| N19-C20 | 1.451 |
| N19-C21 | 1.450 |
| C10:C3 | 1.407 |
| C18-C13 | 1.533 |
| C1-H22 | 1.087 |
| C1-H23 | 1.087 |
| C1-H24 | 1.088 |
| C4-H25 | 1.079 |
| C5-H26 | 1.080 |
| C6-H27 | 1.080 |
| C11-H28 | 1.086 |
| C11-H29 | 1.091 |
| C13-H30 | 1.095 |
| C14-H31 | 1.095 |
| C14-H32 | 1.090 |
| C15-H33 | 1.091 |
| C15-H34 | 1.094 |
| C16-H35 | 1.094 |
| C16-H36 | 1.091 |
| C17-H37 | 1.092 |
| C17-H38 | 1.094 |
| C18-H39 | 1.095 |
| C20-H40 | 1.088 |
| C20-H41 | 1.101 |
| C20-H42 | 1.089 |
| C21-H43 | 1.099 |
| C21-H44 | 1.090 |
| C21-H45 | 1.090 |

| angle | value (degrees) |
| --- | --- |
| C1-S2-C3 | 102.3 |
| S2-C3-C4 | 122.6 |
| S2-C3-C10 | 117.7 |
| C4-C3-C10 | 119.7 |
| C3-C4-C5 | 120.9 |
| C4-C5-C6 | 120.3 |
| C5-C6-C7 | 119.0 |
| C6-C7-C8 | 118.4 |
| C6-C7-C10 | 121.9 |
| C8-C7-C10 | 119.6 |
| C7-C8-N9 | 178.5 |
| C7-C10-C11 | 120.0 |
| C7-C10-C3 | 118.2 |
| C11-C10-C3 | 121.8 |

### O=C(O)C(=O)CC(=O)C(=O)O

| bond | length (Å) |
| --- | --- |
| O1=C2 | 1.202 |
| C2-O3 | 1.322 |
| C2-C4 | 1.532 |
| C4=O5 | 1.206 |
| C4-C6 | 1.507 |
| C6-C7 | 1.507 |
| C7=O8 | 1.206 |
| C7-C9 | 1.532 |
| C9=O10 | 1.202 |
| C9-O11 | 1.322 |
| O3-H12 | 0.972 |
| C6-H13 | 1.090 |
| C6-H14 | 1.090 |
| O11-H15 | 0.972 |

| angle | value (degrees) |
| --- | --- |
| O1-C2-O3 | 124.8 |
| O1-C2-C4 | 121.4 |
| O3-C2-C4 | 113.8 |
| C2-C4-O5 | 119.2 |
| C2-C4-C6 | 116.0 |
| O5-C4-C6 | 124.7 |
| C4-C6-C7 | 114.9 |
| C6-C7-O8 | 124.6 |
| C6-C7-C9 | 116.0 |
| O8-C7-C9 | 119.2 |
| C7-C9-O10 | 121.4 |
| C7-C9-O11 | 113.8 |
| O10-C9-O11 | 124.8 |

### CSc1cc(N(C)C)c(/N=N\c2ccc3c(n2)CCC3)c(O)n1

| bond | length (Å) |
| --- | --- |
| C1-S2 | 1.797 |
| S2-C3 | 1.754 |
| C3:C4 | 1.396 |
| C4:C5 | 1.392 |
| C5-N6 | 1.387 |
| N6-C7 | 1.447 |
| N6-C8 | 1.456 |
| C5:C9 | 1.414 |
| C9-N10 | 1.417 |
| N10=N11 | 1.256 |
| N11-C12 | 1.426 |
| C12:C13 | 1.393 |
| C13:C14 | 1.391 |
| C14:C15 | 1.385 |
| C15:C16 | 1.399 |
| C16:N17 | 1.325 |
| C16-C18 | 1.504 |
| C18-C19 | 1.538 |
| C19-C20 | 1.543 |
| C9:C21 | 1.405 |
| C21-O22 | 1.340 |
| C21:N23 | 1.324 |
| N23:C3 | 1.330 |
| N17:C12 | 1.334 |
| C20-C15 | 1.504 |
| C1-H24 | 1.087 |
| C1-H25 | 1.085 |
| C1-H26 | 1.085 |
| C4-H27 | 1.079 |
| C7-H28 | 1.097 |
| C7-H29 | 1.088 |
| C7-H30 | 1.089 |
| C8-H31 | 1.084 |
| C8-H32 | 1.096 |
| C8-H33 | 1.090 |
| C13-H34 | 1.080 |
| C14-H35 | 1.082 |
| C18-H36 | 1.088 |
| C18-H37 | 1.093 |
| C19-H38 | 1.091 |
| C19-H39 | 1.087 |
| C20-H40 | 1.089 |
| C20-H41 | 1.093 |
| O22-H42 | 0.970 |

| angle | value (degrees) |
| --- | --- |
| C1-S2-C3 | 101.0 |
| S2-C3-C4 | 117.1 |
| S2-C3-N23 | 118.4 |
| C4-C3-N23 | 124.4 |
| C3-C4-C5 | 119.2 |
| C4-C5-N6 | 122.0 |
| C4-C5-C9 | 116.9 |
| N6-C5-C9 | 121.1 |
| C5-N6-C7 | 117.5 |
| C5-N6-C8 | 117.2 |
| C7-N6-C8 | 112.0 |
| C5-C9-N10 | 129.8 |
| C5-C9-C21 | 117.9 |
| N10-C9-C21 | 112.2 |

### C=C(C)/C=C/C(=O)OCC(F)F

| bond | length (Å) |
| --- | --- |
| C1=C2 | 1.342 |
| C2-C3 | 1.499 |
| C2-C4 | 1.456 |
| C4=C5 | 1.341 |
| C5-C6 | 1.471 |
| C6=O7 | 1.207 |
| C6-O8 | 1.354 |
| O8-C9 | 1.424 |
| C9-C10 | 1.510 |
| C10-F11 | 1.356 |
| C10-F12 | 1.358 |
| C1-H13 | 1.081 |
| C1-H14 | 1.081 |
| C3-H15 | 1.087 |
| C3-H16 | 1.091 |
| C3-H17 | 1.090 |
| C4-H18 | 1.084 |
| C5-H19 | 1.080 |
| C9-H20 | 1.086 |
| C9-H21 | 1.087 |
| C10-H22 | 1.087 |

| angle | value (degrees) |
| --- | --- |
| C1-C2-C3 | 122.2 |
| C1-C2-C4 | 118.9 |
| C3-C2-C4 | 118.9 |
| C2-C4-C5 | 125.0 |
| C4-C5-C6 | 119.9 |
| C5-C6-O7 | 126.4 |
| C5-C6-O8 | 110.6 |
| O7-C6-O8 | 123.0 |
| C6-O8-C9 | 115.1 |
| O8-C9-C10 | 111.2 |
| C9-C10-F11 | 109.9 |
| C9-C10-F12 | 107.7 |
| F11-C10-F12 | 107.5 |